Computed positions (Å) and forces (kcal/mol/Å, ±0.2), distorted molecules. Atoms in the order of the SMILES, hydrogens last

# CC(=O)CCOC(=O)OCc1ccc(Cl)cc1

Energy above the relaxed shape: 13.3 kcal/mol

{"atoms": ["C", "C", "O", "C", "C", "O", "C", "O", "O", "C", "C", "C", "C", "C", "Cl", "C", "C", "H", "H", "H", "H", "H", "H", "H", "H", "H", "H", "H", "H", "H"],
 "positions": [[-3.617, -3.169, 0.621], [-2.19, -2.99, 0.31], [-1.765, -2.66, -0.781], [-1.218, -3.163, 1.471], [0.068, -2.452, 1.307], [-0.26, -1.05, 1.497], [0.754, -0.181, 1.303], [1.853, -0.504, 1.022], [0.33, 1.051, 1.449], [1.306, 2.043, 1.162], [1.318, 2.414, -0.275], [0.42, 3.281, -0.807], [0.469, 3.578, -2.196], [1.39, 2.997, -2.996], [1.358, 3.357, -4.681], [2.277, 2.126, -2.477], [2.28, 1.845, -1.096], [-3.798, -4.061, 1.131], [-3.991, -2.332, 1.211], [-4.161, -3.151, -0.288], [-0.981, -4.247, 1.56], [-1.677, -2.955, 2.425], [0.834, -2.716, 2.046], [0.505, -2.579, 0.348], [0.95, 2.959, 1.782], [2.287, 1.732, 1.577], [-0.305, 3.774, -0.131], [-0.292, 4.269, -2.616], [3.012, 1.63, -3.125], [2.999, 1.089, -0.715]],
 "forces": [[-6.9, 29.7, -12.6], [34.5, 18.1, 0.8], [-10.0, -7.0, 7.1], [-1.2, -40.2, 1.7], [13.0, 28.9, 22.2], [2.6, 15.0, 0.4], [-40.8, -27.2, 1.3], [51.8, -15.1, -11.1], [-21.1, 6.6, 7.2], [-2.2, 51.2, 48.7], [32.8, -25.0, 11.1], [-25.6, 33.7, -23.4], [-56.9, 33.6, 41.0], [-11.7, 10.6, -25.0], [3.3, -0.4, -6.0], [51.5, -41.9, 21.9], [13.9, -19.9, -26.7], [-6.3, -32.4, 22.1], [5.3, -0.7, 5.4], [-13.1, -3.1, -19.9], [-4.7, 9.2, -6.8], [-5.9, 9.5, 5.3], [-8.5, -2.6, -0.9], [4.2, -2.8, -21.8], [13.4, -35.5, -22.6], [-13.8, 3.5, -13.2], [8.1, -7.5, -16.7], [17.4, -12.7, 7.4], [-8.5, 6.7, 7.6], [-14.8, 17.6, -4.3]]}

Bond to hydrogen, length, relaxed length, force on H away from its neighbour:
C1–H18 1.043 1.090 39.6
C1–H19 1.090 1.091 0.6
C1–H20 1.060 1.084 23.7
C4–H21 1.113 1.094 -10.5
C4–H22 1.079 1.091 9.0
C5–H23 1.097 1.088 -5.9
C5–H24 1.061 1.088 21.8
C10–H25 1.162 1.086 -44.1
C10–H26 1.110 1.088 -18.1
C12–H27 1.107 1.082 -18.8
C13–H28 1.110 1.080 -22.6
C16–H29 1.098 1.080 -13.2
C17–H30 1.111 1.081 -23.0

# C=CO[C@@H](/C=C/Br)CC#N

Energy above the relaxed shape: 18.0 kcal/mol

{"atoms": ["C", "C", "O", "C", "C", "C", "Br", "C", "C", "N", "H", "H", "H", "H", "H", "H", "H", "H"],
 "positions": [[1.864, -1.494, -0.969], [1.126, -0.801, -1.836], [0.012, -0.06, -1.587], [-0.449, -0.009, -0.247], [0.413, 0.883, 0.596], [0.705, 0.596, 1.858], [1.589, 1.601, 2.823], [-1.875, 0.533, -0.364], [-2.551, 0.519, 0.931], [-3.059, 0.482, 1.968], [1.675, -1.525, 0.091], [2.709, -2.041, -1.352], [1.358, -0.769, -2.89], [-0.484, -1.018, 0.173], [0.75, 1.805, 0.137], [0.384, -0.307, 2.357], [-1.851, 1.551, -0.751], [-2.434, -0.083, -1.067]],
 "forces": [[-0.3, 0.4, -0.5], [-0.3, 0.1, 1.3], [0.0, -0.6, -2.1], [1.6, 2.8, 1.2], [-11.6, -12.7, -14.2], [-85.0, -98.3, -89.9], [102.3, 114.8, 113.9], [-1.0, -0.7, -1.1], [0.3, 0.1, -0.1], [0.0, 0.0, 0.0], [-0.1, 0.0, -0.2], [0.2, -0.2, 0.0], [0.0, 0.0, -0.2], [0.0, -0.1, 0.2], [0.3, 0.2, 0.7], [-6.3, -6.0, -9.3], [0.0, -0.1, 0.1], [-0.3, 0.2, 0.1]]}

Bond to hydrogen, length, relaxed length, force on H away from its neighbour:
C1–H11 1.077 1.077 -0.2
C1–H12 1.077 1.077 0.3
C2–H13 1.080 1.080 0.2
C4–H14 1.093 1.093 0.2
C5–H15 1.084 1.084 0.0
C6–H16 1.080 1.080 2.6
C8–H17 1.089 1.089 -0.1
C8–H18 1.089 1.089 0.0

# C=CC[C@@](O)(CCc1ccccc1)OC

Energy above the relaxed shape: 6.8 kcal/mol

{"atoms": ["C", "C", "C", "C", "O", "C", "C", "C", "C", "C", "C", "C", "C", "O", "C", "H", "H", "H", "H", "H", "H", "H", "H", "H", "H", "H", "H", "H", "H", "H", "H", "H", "H"],
 "positions": [[-3.163, -0.236, -2.237], [-2.558, 0.212, -1.135], [-1.132, -0.081, -0.792], [-1.032, -1.096, 0.352], [-1.726, -2.274, 0.02], [0.393, -1.554, 0.649], [1.363, -0.554, 1.2], [1.827, 0.552, 0.34], [1.554, 1.901, 0.558], [2.025, 2.876, -0.316], [2.782, 2.513, -1.423], [3.07, 1.17, -1.645], [2.597, 0.2, -0.769], [-1.63, -0.448, 1.461], [-1.74, -1.238, 2.631], [-4.202, -0.017, -2.439], [-2.624, -0.818, -2.973], [-3.121, 0.791, -0.414], [-0.621, 0.831, -0.491], [-0.611, -0.493, -1.657], [-2.547, -2.009, -0.411], [0.316, -2.413, 1.317], [0.821, -1.93, -0.281], [0.79, -0.021, 2.109], [2.167, -1.031, 1.713], [0.956, 2.187, 1.414], [1.797, 3.917, -0.134], [3.144, 3.267, -2.108], [3.665, 0.877, -2.5], [2.829, -0.842, -0.95], [-2.379, -0.686, 3.313], [-0.768, -1.393, 3.107], [-2.188, -2.206, 2.412]],
 "forces": [[0.0, 0.4, 0.8], [-0.3, -0.3, -0.7], [0.6, -0.4, 0.4], [0.0, 4.0, 0.3], [0.8, 0.2, 0.5], [3.9, -14.7, -18.2], [-60.5, 51.4, 83.8], [13.9, -1.3, -22.5], [-2.4, -1.9, 3.7], [0.2, -1.4, 0.0], [-0.1, -0.7, -0.2], [1.2, -0.8, -1.4], [2.5, 7.1, -5.6], [0.1, -0.1, -0.7], [0.8, 0.1, 0.8], [0.0, 0.1, 0.0], [0.2, -0.3, -0.3], [-0.2, 0.2, 0.3], [-0.1, 0.0, -0.2], [-0.2, -0.2, 0.1], [0.7, 0.0, 0.2], [1.1, 0.8, 0.6], [-5.5, -5.9, -3.3], [25.6, -23.7, -38.3], [18.6, -12.7, -0.2], [0.1, -0.5, 0.0], [-0.1, 0.2, 0.3], [0.1, 0.2, 0.1], [-0.1, 0.5, 0.1], [0.0, 0.1, 0.2], [-0.2, 0.1, 0.1], [-0.3, 0.1, -0.3], [-0.3, -0.5, -0.2]]}

Bond to hydrogen, length, relaxed length, force on H away from its neighbour:
C1–H16 1.081 1.081 0.0
C1–H17 1.082 1.082 0.5
C2–H18 1.083 1.083 0.4
C3–H19 1.088 1.088 -0.1
C3–H20 1.091 1.091 -0.1
O5–H21 0.964 0.964 -0.7
C6–H22 1.091 1.091 -0.3
C6–H23 1.091 1.091 2.7
C7–H24 1.199 1.090 -51.8
C7–H25 1.066 1.092 19.6
C9–H26 1.083 1.083 -0.2
C10–H27 1.081 1.081 0.3
C11–H28 1.081 1.081 0.1
C12–H29 1.082 1.082 -0.3
C13–H30 1.083 1.083 -0.1
C15–H31 1.085 1.085 0.2
C15–H32 1.093 1.093 -0.4
C15–H33 1.089 1.089 0.6

# C#C/C=C/Cc1ccc(OC)cc1

Energy above the relaxed shape: 98.8 kcal/mol

{"atoms": ["C", "C", "C", "C", "C", "C", "C", "C", "C", "O", "C", "C", "C", "H", "H", "H", "H", "H", "H", "H", "H", "H", "H", "H", "H"],
 "positions": [[-2.511, -0.857, -4.594], [-1.993, -0.913, -3.523], [-1.595, -0.968, -2.106], [-1.568, -2.044, -1.498], [-1.06, -2.066, 0.131], [-0.363, -1.068, 0.57], [-1.092, -0.059, 1.172], [-0.521, 1.16, 1.635], [0.868, 1.268, 1.489], [1.438, 2.486, 2.08], [2.793, 2.692, 1.946], [1.599, 0.547, 0.782], [1.003, -0.776, 0.445], [-2.887, -0.637, -5.55], [-0.884, -0.013, -1.713], [-2.106, -2.885, -1.796], [-0.518, -3.096, 0.089], [-1.85, -2.353, 0.747], [-2.072, -0.157, 1.445], [-0.908, 1.91, 2.277], [3.281, 1.835, 2.424], [3.078, 3.672, 2.323], [3.124, 2.727, 0.85], [2.665, 0.61, 0.699], [1.633, -1.418, -0.315]],
 "forces": [[-7.4, 8.4, -29.2], [8.1, 5.0, 69.6], [69.5, 186.2, -108.7], [7.3, -89.5, 176.4], [-59.1, -245.1, -157.4], [130.1, 181.2, 64.9], [41.3, 89.3, 41.6], [25.5, -56.9, -8.5], [-61.0, 188.0, 102.1], [-62.3, -22.6, -10.2], [26.2, -15.6, -44.0], [69.9, -200.5, -85.9], [38.5, 6.9, -74.0], [-4.5, -3.6, -10.8], [-54.2, -56.6, -21.7], [-10.3, -33.2, -11.0], [-4.2, 37.9, 3.8], [-44.0, 0.2, 15.8], [-59.4, -15.3, 2.9], [-26.2, 7.3, 4.4], [15.4, 11.8, 1.8], [-5.7, -6.0, 12.5], [-9.5, -4.9, 27.3], [2.8, 6.3, -6.5], [-26.7, 21.4, 44.9]]}

Bond to hydrogen, length, relaxed length, force on H away from its neighbour:
C1–H14 1.051 1.061 10.7
C3–H15 1.254 1.083 -80.6
C4–H16 1.042 1.084 35.3
C5–H17 1.165 1.093 -35.6
C5–H18 1.042 1.094 42.6
C7–H19 1.022 1.083 59.2
C8–H20 1.060 1.081 17.4
C11–H21 1.096 1.092 -1.6
C11–H22 1.088 1.084 -2.6
C11–H23 1.145 1.092 -29.0
C12–H24 1.071 1.079 3.7
C13–H25 1.178 1.084 -54.9

# O=[N+]([O-])c1ccc(-c2ccc(B(O)O)s2)cc1

Energy above the relaxed shape: 8.9 kcal/mol

{"atoms": ["O", "N", "O", "C", "C", "C", "C", "C", "C", "C", "C", "B", "O", "O", "S", "C", "C", "H", "H", "H", "H", "H", "H", "H", "H"],
 "positions": [[5.78, 0.178, 0.794], [5.004, -0.767, 0.827], [5.324, -1.922, 1.065], [3.589, -0.493, 0.561], [2.685, -1.544, 0.594], [1.349, -1.278, 0.339], [0.914, 0.023, 0.06], [-0.496, 0.305, -0.213], [-1.024, 1.363, -0.919], [-2.432, 1.317, -0.997], [-2.983, 0.231, -0.353], [-4.48, -0.141, -0.232], [-5.38, 0.689, -0.837], [-4.802, -1.269, 0.466], [-1.746, -0.729, 0.35], [1.888, 0.958, 0.063], [3.196, 0.808, 0.289], [3.033, -2.542, 0.807], [0.637, -2.091, 0.343], [-0.417, 2.126, -1.384], [-3.037, 2.049, -1.512], [-6.299, 0.433, -0.748], [-5.735, -1.476, 0.518], [1.532, 2.074, -0.142], [3.93, 1.598, 0.283]],
 "forces": [[-0.2, 0.4, -0.2], [-0.4, -0.8, 0.3], [0.9, -1.0, 0.2], [9.2, -5.4, 2.3], [0.3, 0.8, 0.0], [-5.2, -9.3, 0.6], [-17.1, -50.1, 5.1], [1.6, 4.9, -0.8], [0.9, 0.5, -0.4], [-0.2, -0.9, 0.4], [1.2, 1.0, -0.3], [-1.2, 0.0, -0.3], [0.1, -0.5, 0.3], [0.1, -0.1, 0.0], [0.2, -0.7, 0.5], [-51.9, 144.6, -28.9], [47.8, -28.7, 11.6], [0.0, 0.1, 0.0], [0.5, -1.6, 0.3], [0.0, -0.2, 0.4], [0.0, 0.0, -0.1], [0.4, 0.2, 0.0], [0.1, 0.2, 0.0], [17.3, -54.9, 9.8], [-4.4, 1.5, -0.9]]}

Bond to hydrogen, length, relaxed length, force on H away from its neighbour:
C5–H18 1.078 1.078 -0.1
C6–H19 1.081 1.081 0.9
C9–H20 1.080 1.080 -0.3
C10–H21 1.080 1.080 0.0
O13–H22 0.958 0.958 -0.4
O14–H23 0.957 0.957 -0.1
C16–H24 1.189 1.081 -58.4
C17–H25 1.078 1.078 -1.9

# N#CCc1ncccc1-c1ccco1

Energy above the relaxed shape: 9.1 kcal/mol

{"atoms": ["N", "C", "C", "C", "N", "C", "C", "C", "C", "C", "C", "C", "C", "O", "H", "H", "H", "H", "H", "H", "H", "H"],
 "positions": [[0.081, -1.096, 3.537], [-0.582, -1.056, 2.591], [-1.4, -0.966, 1.38], [-0.608, -1.26, 0.127], [-0.692, -2.524, -0.292], [-0.054, -2.869, -1.409], [0.684, -1.968, -2.167], [0.712, -0.732, -1.679], [0.125, -0.277, -0.553], [0.234, 1.107, -0.101], [0.27, 1.724, 1.114], [0.466, 3.116, 0.857], [0.536, 3.243, -0.489], [0.4, 2.033, -1.092], [-2.198, -1.702, 1.45], [-1.835, 0.033, 1.34], [-0.146, -3.903, -1.71], [1.179, -2.29, -3.071], [1.333, 0.077, -2.29], [0.223, 1.249, 2.079], [0.552, 3.907, 1.579], [0.666, 4.081, -1.148]],
 "forces": [[1.0, -0.2, 1.5], [-1.0, 0.0, -1.8], [-0.7, -0.8, 0.3], [-5.6, 1.5, 9.5], [0.5, -0.3, -0.7], [-1.7, -10.6, -1.7], [-15.3, -60.1, -2.9], [81.4, 114.7, -76.1], [-29.4, -6.0, 44.2], [2.7, -0.4, -5.1], [-0.1, -1.4, 1.3], [0.1, -0.1, -0.9], [-0.4, -0.6, -0.1], [0.3, 0.7, 0.0], [-0.4, 0.0, 0.3], [0.2, -0.2, 0.1], [-0.9, -1.1, 1.1], [0.4, 4.7, 1.3], [-30.9, -40.0, 30.1], [0.0, 0.4, -0.6], [-0.1, 0.1, 0.2], [0.0, -0.1, 0.1]]}

Bond to hydrogen, length, relaxed length, force on H away from its neighbour:
C3–H15 1.088 1.088 0.3
C3–H16 1.090 1.090 -0.3
C6–H17 1.081 1.081 0.8
C7–H18 1.080 1.080 -2.3
C8–H19 1.189 1.080 -58.8
C11–H20 1.077 1.077 -0.7
C12–H21 1.074 1.074 0.2
C13–H22 1.074 1.074 -0.1